Distorted molecules: computed positions (Å) and forces (eV/Å, ±0.009); atoms in the order of the SMILES, hydrogens last

CC(C)/C=C/C=N\CCO

Energy above the relaxed shape: 9.16 eV

25
positions, forces
C -2.96 0.98 1.80 8.34 4.43 -5.37
C -2.35 0.11 0.75 1.40 -7.56 11.48
C -3.12 -1.41 1.17 2.04 0.90 -0.37
C -0.87 -0.25 1.05 -2.36 3.68 -5.10
C 0.00 0.12 0.04 4.17 -5.11 12.15
C 1.37 -0.36 0.56 1.24 6.46 -20.26
N 2.66 -0.20 -0.37 -6.97 -0.33 4.39
C 2.29 0.37 -1.69 1.26 -5.38 0.05
C 3.60 0.02 -2.42 -1.91 10.11 -2.32
O 4.68 0.78 -1.86 -1.14 -0.21 3.93
H -2.70 0.79 2.74 1.24 -0.70 3.54
H -2.28 2.14 1.30 -2.37 -2.54 2.25
H -3.88 1.05 1.64 -7.28 1.12 -0.97
H -2.43 0.32 -0.16 -1.27 1.97 -7.79
H -3.01 -1.71 2.27 0.48 0.62 -1.85
H -4.14 -1.21 1.06 -1.84 0.17 -0.36
H -2.82 -2.19 0.44 -0.07 0.26 0.75
H -0.49 -0.46 1.97 0.33 -0.78 2.18
H -0.17 0.28 -0.85 -1.65 1.87 -8.10
H 1.59 -0.58 1.37 3.21 -3.90 13.75
H 2.01 1.37 -1.61 -0.11 1.66 -0.31
H 1.54 -0.28 -2.27 0.30 1.02 1.10
H 3.41 0.57 -3.43 0.74 -1.70 0.96
H 3.92 -0.88 -2.46 0.92 -6.34 -0.45
H 4.43 0.70 -0.82 1.28 0.29 -3.28

N#Cc1ccc([C@H](Br)CC=O)cc1

Energy above the relaxed shape: 3.26 eV

21
positions, forces
N 1.51 2.81 3.93 -0.17 -0.43 0.06
C 1.10 2.19 3.03 0.85 1.39 -0.18
C 0.65 1.62 1.80 -2.70 -0.91 6.99
C -0.38 0.71 1.97 0.65 0.37 1.02
C -0.91 0.04 0.98 -0.87 -1.24 -2.97
C -0.36 0.21 -0.32 -0.85 -0.74 -0.46
C -0.88 -0.41 -1.64 -4.26 -4.77 8.03
Br -2.92 -0.02 -1.74 1.28 -0.10 -0.03
C -0.79 -2.01 -1.49 3.20 3.85 2.63
C 0.75 -2.34 -1.60 -7.83 -5.17 2.18
O 1.51 -1.56 -1.92 6.02 5.01 -2.14
C 0.75 1.00 -0.39 -0.65 2.79 -4.66
C 1.05 1.90 0.63 7.52 1.34 -5.46
H -0.74 0.49 2.91 -0.53 -0.01 1.99
H -1.76 -0.57 1.26 -0.29 -0.42 -0.65
H -0.52 0.05 -2.39 2.62 2.64 -5.56
H -1.20 -2.36 -0.52 0.34 0.51 -0.47
H -1.25 -2.51 -2.20 -2.09 -2.00 -3.30
H 0.87 -3.41 -1.42 1.00 -0.27 0.04
H 1.09 1.35 -1.51 -0.36 -1.28 2.84
H 2.12 2.45 0.52 -2.88 -0.56 0.10